**Computed effects of one substituent (gas phase, 298.15 K, from a machine-learned potential, ±2 kJ/mol)**

Addition of methanol to the carbonyl group with CO:

substituent: molecule; product; reaction enthalpy (kJ/mol)
acetoxy: CC(=O)OC1CCCC1=O; COC1(O)CCCC1OC(C)=O; -52
nitro: O=C1CCCC1[N+](=O)[O-]; COC1(O)CCCC1[N+](=O)[O-]; -50
fluoro: O=C1CCCC1F; COC1(O)CCCC1F; -50
phenoxy: O=C1CCCC1Oc1ccccc1; COC1(O)CCCC1Oc1ccccc1; -48
chloro: O=C1CCCC1Cl; COC1(O)CCCC1Cl; -46
cyano: N#CC1CCCC1=O; COC1(O)CCCC1C#N; -46
amino: NC1CCCC1=O; COC1(O)CCCC1N; -46
mercapto: O=C1CCCC1S; COC1(O)CCCC1S; -44
ethynyl: C#CC1CCCC1=O; C#CC1CCCC1(O)OC; -43
bromo: O=C1CCCC1Br; COC1(O)CCCC1Br; -43
acetamido: CC(=O)NC1CCCC1=O; COC1(O)CCCC1NC(C)=O; -42
carboxy: O=C(O)C1CCCC1=O; COC1(O)CCCC1C(=O)O; -42
hydroxy: O=C1CCCC1O; COC1(O)CCCC1O; -41
2-thienyl: O=C1CCCC1c1cccs1; COC1(O)CCCC1c1cccs1; -41
4-aminophenyl: Nc1ccc(C2CCCC2=O)cc1; COC1(O)CCCC1c1ccc(N)cc1; -40
methoxycarbonyl: COC(=O)C1CCCC1=O; COC(=O)C1CCCC1(O)OC; -40
methylthio: CSC1CCCC1=O; COC1(O)CCCC1SC; -40
4-chlorophenyl: O=C1CCCC1c1ccc(Cl)cc1; COC1(O)CCCC1c1ccc(Cl)cc1; -40
4-methoxyphenyl: COc1ccc(C2CCCC2=O)cc1; COc1ccc(C2CCCC2(O)OC)cc1; -39
4-methylphenyl: Cc1ccc(C2CCCC2=O)cc1; COC1(O)CCCC1c1ccc(C)cc1; -39
4-cyanophenyl: N#Cc1ccc(C2CCCC2=O)cc1; COC1(O)CCCC1c1ccc(C#N)cc1; -39
4-pyridyl: O=C1CCCC1c1ccncc1; COC1(O)CCCC1c1ccncc1; -39
phenyl: O=C1CCCC1c1ccccc1; COC1(O)CCCC1c1ccccc1; -38
difluoromethyl: O=C1CCCC1C(F)F; COC1(O)CCCC1C(F)F; -38
isopropenyl: C=C(C)C1CCCC1=O; C=C(C)C1CCCC1(O)OC; -37
cyanomethyl: N#CCC1CCCC1=O; COC1(O)CCCC1CC#N; -36
methoxy: COC1CCCC1=O; COC1CCCC1(O)OC; -36
fluoromethyl: O=C1CCCC1CF; COC1(O)CCCC1CF; -35
trifluoromethyl: O=C1CCCC1C(F)(F)F; COC1(O)CCCC1C(F)(F)F; -35
propargyl: C#CCC1CCCC1=O; C#CCC1CCCC1(O)OC; -35
vinyl: C=CC1CCCC1=O; C=CC1CCCC1(O)OC; -35
carbamoyl: NC(=O)C1CCCC1=O; COC1(O)CCCC1C(N)=O; -35
cyclopropyl: O=C1CCCC1C1CC1; COC1(O)CCCC1C1CC1; -33
cyclobutyl: O=C1CCCC1C1CCC1; COC1(O)CCCC1C1CCC1; -30
H: O=C1CCCC1; COC1(O)CCCC1; -29
benzyl: O=C1CCCC1Cc1ccccc1; COC1(O)CCCC1Cc1ccccc1; -28
ethyl: CCC1CCCC1=O; CCC1CCCC1(O)OC; -26
silyl: O=C1CCCC1[SiH3]; COC1(O)CCCC1[SiH3]; -25
2-hydroxyethyl: O=C1CCCC1CCO; COC1(O)CCCC1CCO; -25
trimethylsilyl: C[Si](C)(C)C1CCCC1=O; COC1(O)CCCC1[Si](C)(C)C; -20

Bond dissociation enthalpy:

substituent: molecule; product; bond dissociation enthalpy (kJ/mol)
cyclopropyl: CS(=O)(=O)CNc1cccc(C2CC2)c1; CS(=O)(=O)C[NH] + [c]1cccc(C2CC2)c1; 423
acetoxy: CC(=O)Oc1cccc(NCS(C)(=O)=O)c1; CC(=O)Oc1c[c]ccc1 + CS(=O)(=O)C[NH]; 424
methoxycarbonyl: COC(=O)c1cccc(NCS(C)(=O)=O)c1; COC(=O)c1c[c]ccc1 + CS(=O)(=O)C[NH]; 425
H: CS(=O)(=O)CNc1ccccc1; CS(=O)(=O)C[NH] + [c]1ccccc1; 425
bromo: CS(=O)(=O)CNc1cccc(Br)c1; CS(=O)(=O)C[NH] + Brc1c[c]ccc1; 426
chloro: CS(=O)(=O)CNc1cccc(Cl)c1; CS(=O)(=O)C[NH] + Clc1c[c]ccc1; 426
aminomethyl: CS(=O)(=O)CNc1cccc(CN)c1; CS(=O)(=O)C[NH] + NCc1c[c]ccc1; 426
cyano: CS(=O)(=O)CNc1cccc(C#N)c1; CS(=O)(=O)C[NH] + N#Cc1c[c]ccc1; 426
methylsulfonyl: CS(=O)(=O)CNc1cccc(S(C)(=O)=O)c1; CS(=O)(=O)C[NH] + CS(=O)(=O)c1c[c]ccc1; 426
vinyl: C=Cc1cccc(NCS(C)(=O)=O)c1; C=Cc1c[c]ccc1 + CS(=O)(=O)C[NH]; 426
hydroxymethyl: CS(=O)(=O)CNc1cccc(CO)c1; CS(=O)(=O)C[NH] + OCc1c[c]ccc1; 426
methyl: Cc1cccc(NCS(C)(=O)=O)c1; Cc1c[c]ccc1 + CS(=O)(=O)C[NH]; 426
fluoro: CS(=O)(=O)CNc1cccc(F)c1; CS(=O)(=O)C[NH] + Fc1c[c]ccc1; 426
acetamido: CC(=O)Nc1cccc(NCS(C)(=O)=O)c1; CC(=O)Nc1c[c]ccc1 + CS(=O)(=O)C[NH]; 426
mercapto: CS(=O)(=O)CNc1cccc(S)c1; CS(=O)(=O)C[NH] + Sc1c[c]ccc1; 426
ethynyl: C#Cc1cccc(NCS(C)(=O)=O)c1; C#Cc1c[c]ccc1 + CS(=O)(=O)C[NH]; 427
ethyl: CCc1cccc(NCS(C)(=O)=O)c1; CCc1c[c]ccc1 + CS(=O)(=O)C[NH]; 427
isopropyl: CC(C)c1cccc(NCS(C)(=O)=O)c1; CC(C)c1c[c]ccc1 + CS(=O)(=O)C[NH]; 427
methylthio: CSc1cccc(NCS(C)(=O)=O)c1; CSc1c[c]ccc1 + CS(=O)(=O)C[NH]; 427
tert-butyl: CC(C)(C)c1cccc(NCS(C)(=O)=O)c1; CC(C)(C)c1c[c]ccc1 + CS(=O)(=O)C[NH]; 427
phenyl: CS(=O)(=O)CNc1cccc(-c2ccccc2)c1; CS(=O)(=O)C[NH] + [c]1cccc(-c2ccccc2)c1; 427
hydroxy: CS(=O)(=O)CNc1cccc(O)c1; CS(=O)(=O)C[NH] + Oc1c[c]ccc1; 427
methoxy: COc1cccc(NCS(C)(=O)=O)c1; COc1c[c]ccc1 + CS(=O)(=O)C[NH]; 427
trifluoromethyl: CS(=O)(=O)CNc1cccc(C(F)(F)F)c1; CS(=O)(=O)C[NH] + FC(F)(F)c1c[c]ccc1; 427
nitro: CS(=O)(=O)CNc1cccc([N+](=O)[O-])c1; CS(=O)(=O)C[NH] + O=[N+]([O-])c1c[c]ccc1; 428
carboxy: CS(=O)(=O)CNc1cccc(C(=O)O)c1; CS(=O)(=O)C[NH] + O=C(O)c1c[c]ccc1; 428
formyl: CS(=O)(=O)CNc1cccc(C=O)c1; CS(=O)(=O)C[NH] + O=Cc1c[c]ccc1; 428
amino: CS(=O)(=O)CNc1cccc(N)c1; CS(=O)(=O)C[NH] + Nc1c[c]ccc1; 428
acetyl: CC(=O)c1cccc(NCS(C)(=O)=O)c1; CC(=O)c1c[c]ccc1 + CS(=O)(=O)C[NH]; 428
dimethylamino: CN(C)c1cccc(NCS(C)(=O)=O)c1; CN(C)c1c[c]ccc1 + CS(=O)(=O)C[NH]; 429
carbamoyl: CS(=O)(=O)CNc1cccc(C(N)=O)c1; CS(=O)(=O)C[NH] + NC(=O)c1c[c]ccc1; 431

Deprotonation enthalpy:

substituent: molecule; product; deprotonation enthalpy (kJ/mol)
nitro: NCN1CCOC([N+](=O)[O-])C1; NCN1CCO[C-]([N+](=O)[O-])C1; 1496
formyl: NCN1CCOC(C=O)C1; NCN1CCO[C-](C=O)C1; 1510
acetyl: CC(=O)C1CN(CN)CCO1; CC(=O)[C-]1CN(CN)CCO1; 1527
carboxy: NCN1CCOC(C(=O)O)C1; NCN1CCO[C-](C(=O)O)C1; 1532
methylsulfonyl: CS(=O)(=O)C1CN(CN)CCO1; CS(=O)(=O)[C-]1CN(CN)CCO1; 1535
methoxycarbonyl: COC(=O)C1CN(CN)CCO1; COC(=O)[C-]1CN(CN)CCO1; 1545
cyano: N#CC1CN(CN)CCO1; N#C[C-]1CN(CN)CCO1; 1549
carbamoyl: NCN1CCOC(C(N)=O)C1; NCN1CCO[C-](C(N)=O)C1; 1561